# Electron affinities of radicals (calculated, gas phase, 298.15 K, ±0.02 eV)

{"radical": "C[N]Nc1cccc(OCF)c1", "anion": "C[N-]Nc1cccc(OCF)c1", "electron_affinity_ev": 0.687}
{"radical": "CN[N]c1cccc(OCF)c1", "anion": "CN[N-]c1cccc(OCF)c1", "electron_affinity_ev": 1.368}
{"radical": "CC[CH]S(=O)(=O)NCBr", "anion": "CC[CH-]S(=O)(=O)NCBr", "electron_affinity_ev": 2.218}
{"radical": "O=C1OCC[C]1C1CCC1", "anion": "O=C1OCC[C-]1C1CCC1", "electron_affinity_ev": 1.683}
{"radical": "CC(C)C1=N[N]C(Br)=C1", "anion": "CC(C)c1cc(Br)[n-]n1", "electron_affinity_ev": 3.166}
{"radical": "CC1C[CH]C(=O)CC1", "anion": "CC1C[CH-]C(=O)CC1", "electron_affinity_ev": 1.583}
{"radical": "C=C[C](C=O)c1ccc(C)cc1", "anion": "C=C[C-](C=O)c1ccc(C)cc1", "electron_affinity_ev": 2.066}